## Reaction enthalpies from bond strengths (computed, gas phase, 298.15 K, bond dissociation enthalpies in kJ/mol, machine-learned potential, ±3 kJ/mol)

CN(C)CC=Cc1cccc(S(C)(=O)=O)c1 + N -> CN(C)CC=CN + CS(=O)(=O)c1ccccc1; broken C-C in CN(C)CC=Cc1cccc(S(C)(=O)=O)c1 492, N-H in N 449; formed C-N in CN(C)CC=CN 436, C-H in CS(=O)(=O)c1ccccc1 474; ΔH 941 - 910 = 31 kJ/mol